Enthalpies of isomers (calculated, isolated molecules, 298.15 K)

**C10H8O3S (±0.03 eV)**

isomer: ΔH relative to the lowest isomer listed (eV)
COC(=O)c1ccc2cc(S)oc2c1: 0.293
CSc1ccc2cc(C(=O)O)oc2c1: 0.000
CC(=O)Oc1ccc2cc(S)oc2c1: 0.357

**C10H12O3 (±0.02 eV)**

C=C/C=C(\C(=O)O)C(=O)C1CCC1: 0.538
CC(C)C(=O)CC(=O)c1ccco1: 0.000
C=C/C=C(\C(=C)C)C(=O)C(=O)OC: 0.999
C=C/C=C(/C(C)=O)C(=O)CC(C)=O: 0.396

**C12H9F3N4O (±0.04 eV)**

CNc1ccc(C(=O)c2ccnnn2)c(C(F)(F)F)c1: 1.867
O=C(N[C@@H]1C[N@@]1C(F)(F)F)c1ccc2cnccc2n1: 0.000

**C6H10F2NO2P (±0.01 eV)**

CP(C)CC(=O)O/N=C\C(F)F: 0.098
CP(C)CC(=O)O/N=C/C(F)F: 0.000

**C13H23NO3 (±0.012 eV)**

C[C@@H]([C@H]1CCCO1)[C@@]1(NO)CCC[C@H](C=O)C1: 0.040
C[C@@H]([C@H]1CCCO1)[C@@]1(NO)CCC[C@@H](C=O)C1: 0.034
C[C@@H]([C@@H]1CCCO1)[C@@]1(NO)CCC[C@@H](C=O)C1: 0.000
C[C@@H]([C@@H]1CCCO1)[C@]1(NO)CCC[C@@H](C=O)C1: 0.010

**C8H10OS (±0.009 eV)**

S[C@H]1C=C[C@H]([C@@H]2CO2)C=C1: 0.000
S[C@H]1C=C[C@@H]([C@@H]2CO2)C=C1: 0.004